Calculated reaction enthalpies from bond strengths (isolated molecules, 298.15 K, bond dissociation enthalpies in kcal/mol, machine-learned potential, ±0.5 kcal/mol)

C=CC(N)C(=O)OCC + [H][H] (hydrogen) -> C=CC(N)C(=O)OC + C (methane); broken C-C in C=CC(N)C(=O)OCC 91.1, H-H in [H][H] (hydrogen) 104.1; formed C-H in C=CC(N)C(=O)OC 100.2, C-H in C (methane) 104.7; ΔH 195.2 - 204.9 = -9.7 kcal/mol

C=CC(N)C(=O)OCC(=O)OC + OO (hydrogen peroxide) -> C=CC(N)O + COC(=O)COC(=O)O; broken C-C in C=CC(N)C(=O)OCC(=O)OC 72.7, O-O in OO (hydrogen peroxide) 50.1; formed C-O in C=CC(N)O 78.6, C-O in COC(=O)COC(=O)O 112.9; ΔH 122.8 - 191.5 = -68.7 kcal/mol

C=CC(N)C(=O)OCC(N)=O + [H][H] (hydrogen) -> N (ammonia) + C=CC(N)C(=O)OCC=O; broken N-C in C=CC(N)C(=O)OCC(N)=O 99.8, H-H in [H][H] (hydrogen) 104.1; formed N-H in N (ammonia) 107.2, C-H in C=CC(N)C(=O)OCC=O 89.1; ΔH 203.9 - 196.3 = 7.6 kcal/mol

C=CC(N)C(=O)OCCN + OO (hydrogen peroxide) -> C=C(O)C(N)C(=O)OCCN + O (water); broken C-H in C=CC(N)C(=O)OCCN 110.1, O-O in OO (hydrogen peroxide) 50.1; formed C-O in C=C(O)C(N)C(=O)OCCN 113.1, H-O in O (water) 118.6; ΔH 160.2 - 231.7 = -71.5 kcal/mol